Computed acidities (gas phase, 298.15 K, machine-learned potential, ±2 kJ/mol)

Cc1ccc2c(S(C)(=O)=O)c[nH]c2c1:

ion formed: atom; deprotonation enthalpy (kJ/mol)
Cc1ccc2c(S(C)(=O)=O)c[n-]c2c1: N; 1390.7
[CH2-]S(=O)(=O)c1c[nH]c2cc(C)ccc12: C; 1538.0

O=S(=O)(Nc1ccc2onnc2n1)C1(O)CCCC1:

O=S(=O)([N-]c1ccc2onnc2n1)C1(O)CCCC1: N; 1348.9

CSC(O)(C#N)CN(C)C:

CSC([O-])(C#N)CN(C)C: O; 1429.9

Cc1c[nH]c(C#CC2(CC(=O)c3cnsc3)Cc3ccccc32)n1:

Cc1c[n-]c(C#CC2(CC(=O)c3cnsc3)Cc3ccccc32)n1: N; 1403.1
Cc1c[nH]c(C#CC2([CH-]C(=O)c3cnsc3)Cc3ccccc32)n1: C; 1420.7

CN(O)C1CCCCO1:

CN([O-])C1CCCCO1: O; 1558.7

CC(C)(C)c1c(O)cccc1C=O:

CC(C)(C)c1c([O-])cccc1C=O: O; 1410.8